A distorted molecule, computed positions (bohr) and forces (hartree/bohr, ±0.00018). Atoms in the order of the SMILES, hydrogens last

O=C(O)NC(=O)NCF

Energy above the relaxed shape: 0.0090 hartree

atom x y z Fx Fy Fz
O1 3.212 0.675 -2.168 -0.0096 -0.0145 -0.0150
C2 1.842 -1.026 -2.966 0.0392 0.0292 0.0131
O3 2.405 -2.462 -4.964 -0.0017 0.0010 -0.0010
N4 -0.313 -1.717 -1.883 -0.0539 -0.0571 -0.0152
C5 -1.549 -0.805 0.258 -0.0219 0.0039 0.0205
O6 -3.513 -1.775 1.027 0.0248 0.0051 -0.0155
N7 -0.463 1.258 1.327 -0.0005 0.0008 0.0093
C8 -1.349 2.186 3.688 0.0403 -0.0125 0.0017
F9 -0.120 0.911 5.762 -0.0161 0.0152 -0.0239
H10 3.998 -1.828 -5.569 0.0018 -0.0004 -0.0018
H11 -1.267 -3.302 -2.663 0.0188 0.0320 0.0146
H12 1.219 1.817 0.628 0.0026 -0.0001 -0.0004
H13 -0.869 4.156 3.805 0.0034 0.0054 0.0058
H14 -3.297 1.892 3.802 -0.0273 -0.0082 0.0077

Bond to hydrogen, length, relaxed length, force on H away from its neighbour:
O3–H10 1.818 1.820 0.0020
N4–H11 2.008 1.901 -0.0399
N7–H12 1.905 1.910 0.0024
C8–H13 2.031 2.052 0.0064
C8–H14 1.973 2.051 0.0286